Conformers, computed (gas phase, atoms numbered as in the SMILES, hydrogens last, from a machine-learned potential, ±0.1 kcal/mol):

O=C(N[C@@H]1CCC[C@@H]2OCC[C@@H]2CC1)N1C[C@@H]2CCO[C@H]2C1

| conformer | shape | energy above the lowest (kcal/mol) |
| --- | --- | --- |
| 1 | O1-C2-N3-C4 -12°; C2-N3-C4-C5 -71°; O1-C2-N15-C16 -173° | 0.00 |
| 2 | O1-C2-N3-C4 16°; C2-N3-C4-C5 -158°; O1-C2-N15-C16 11° | 0.14 |
| 3 | O1-C2-N3-C4 -14°; C2-N3-C4-C5 -74°; O1-C2-N15-C16 0° | 0.22 |
| 4 | O1-C2-N3-C4 -9°; C2-N3-C4-C5 -111°; O1-C2-N15-C16 -2° | 0.70 |
| 5 | O1-C2-N3-C4 -10°; C2-N3-C4-C5 -155°; O1-C2-N15-C16 2° | 0.98 |

O=C(N[C@@H]1CCC[C@@H]2OCC[C@@H]2CC1)N1C[C@H]2CCO[C@@H]2C1

| conformer | shape | energy above the lowest (kcal/mol) |
| --- | --- | --- |
| 1 | O1-C2-N3-C4 14°; C2-N3-C4-C5 -158°; O1-C2-N15-C16 1° | 0.00 |
| 2 | O1-C2-N3-C4 13°; C2-N3-C4-C5 -156°; O1-C2-N15-C16 176° | 0.41 |
| 3 | O1-C2-N3-C4 13°; C2-N3-C4-C5 -158°; O1-C2-N15-C16 174° | 0.46 |
| 4 | O1-C2-N3-C4 13°; C2-N3-C4-C5 -154°; O1-C2-N15-C16 2° | 0.55 |

O=C(N[C@@H]1CCC[C@@H]2OCC[C@H]2CC1)N1C[C@@H]2CCO[C@@H]2C1

| conformer | shape | energy above the lowest (kcal/mol) |
| --- | --- | --- |
| 1 | O1-C2-N3-C4 14°; C2-N3-C4-C5 -159°; O1-C2-N15-C16 15° | 0.00 |
| 2 | O1-C2-N3-C4 9°; C2-N3-C4-C5 -81°; O1-C2-N15-C16 16° | 1.34 |
| 3 | O1-C2-N3-C4 -13°; C2-N3-C4-C5 -77°; O1-C2-N15-C16 177° | 1.37 |
| 4 | O1-C2-N3-C4 -12°; C2-N3-C4-C5 -72°; O1-C2-N15-C16 -154° | 1.81 |
| 5 | O1-C2-N3-C4 13°; C2-N3-C4-C5 -162°; O1-C2-N15-C16 16° | 2.20 |

O=C(N[C@@H]1CCC[C@H]2SCC[C@@H]12)[C@@H]1CNC[C@H]2OCC[C@@H]21

| conformer | shape | energy above the lowest (kcal/mol) |
| --- | --- | --- |
| 1 | O1-C2-N3-C4 -5°; C2-N3-C4-C5 -80°; O1-C2-C13-C14 -155°; hydrogen bond N3-H···N15 2.05 Å | 0.00 |
| 2 | O1-C2-N3-C4 0°; C2-N3-C4-C5 -93°; O1-C2-C13-C14 51° | 3.63 |
| 3 | O1-C2-N3-C4 -4°; C2-N3-C4-C5 68°; O1-C2-C13-C14 -155°; hydrogen bond N3-H···N15 2.04 Å | 3.75 |
| 4 | O1-C2-N3-C4 3°; C2-N3-C4-C5 62°; O1-C2-C13-C14 47° | 4.98 |
| 5 | O1-C2-N3-C4 -12°; C2-N3-C4-C5 -81°; O1-C2-C13-C14 114° | 5.23 |